**Isomers, computed (gas phase, 298.15 K)**

C12H11F3O2 (±1.1 kJ/mol)

| isomer | enthalpy above the lowest of these (kJ/mol) |
| --- | --- |
| C=CO[C@@H](/C=C/Oc1ccccc1)C(F)(F)F | 6.5 |
| C=CO[C@@H](/C=C\Oc1ccccc1)C(F)(F)F | 0.0 |

C2H2O (±0.7 kJ/mol)

| isomer | enthalpy above the lowest of these (kJ/mol) |
| --- | --- |
| ketene, C=C=O | 0.0 |
| hydroxyacetylene, C#CO | 141.6 |

C6H11NO2 (±1.7 kJ/mol)

| isomer | enthalpy above the lowest of these (kJ/mol) |
| --- | --- |
| CO[C@@H]1CC[C@@H](N)C1=O | 79.6 |
| CC[C@@H]1C(=O)N[C@H]1CO | 43.4 |
| N[C@@H]1C[C@@H](O)CCC1=O | 5.9 |
| COC[C@@H]1C(=O)N[C@H]1C | 84.3 |
| NC[C@@H]1CC[C@@H](O)C1=O | 27.2 |
| N[C@@H]1CCC(=O)[C@@H](O)C1 | 0.0 |

C7H11NO3 (±0.9 kJ/mol)

| isomer | enthalpy above the lowest of these (kJ/mol) |
| --- | --- |
| CC(=O)N/C=C/CCC(=O)O | 12.2 |
| CC(=O)N/C=C\CCC(=O)O | 0.0 |

C8H19FN4O3 (±1.1 kJ/mol)

| isomer | enthalpy above the lowest of these (kJ/mol) |
| --- | --- |
| CO[C@@]1(N)[C@@H]([C@@H](F)NCCO)[C@@H](O)[C@@H]1NN | 12.6 |
| CO[C@@]1(N)[C@H]([C@@H](F)NCCO)[C@@H](O)[C@@H]1NN | 0.0 |
| CO[C@@]1(N)[C@@H]([C@H](F)NCCO)[C@H](O)[C@@H]1NN | 6.3 |
| CO[C@@]1(N)[C@@H]([C@H](F)NCCO)[C@@H](O)[C@@H]1NN | 1.5 |

C3H9FOSSi (±0.7 kJ/mol)

| isomer | enthalpy above the lowest of these (kJ/mol) |
| --- | --- |
| C[S@@](=O)[C@H](F)C[SiH3] | 2.9 |
| C[S@@](=O)[C@@H](F)C[SiH3] | 0.0 |